Bonds broken and formed (computed, isolated molecules, 298.15 K, bond dissociation enthalpies in kJ/mol, from a machine-learned potential, ±2 kJ/mol)

O=C1CC(O)CN1F + CCl → C + O=C1C(Cl)C(O)CN1F
Broken: H-C in O=C1CC(O)CN1F 403, C-Cl in CCl 350
Formed: H-C in C 438, C-Cl in O=C1C(Cl)C(O)CN1F 320
ΔH = 753 - 758 = -5 kJ/mol

O=C1CC(O)CN1S + O → O=C1CC(O)CN1O + S
Broken: N-S in O=C1CC(O)CN1S 298, O-H in O 496
Formed: N-O in O=C1CC(O)CN1O 292, S-H in S 380
ΔH = 794 - 672 = 122 kJ/mol

O=C1CC(S)CN1C1CC1 + O → OC1CC1 + O=C1CC(S)CN1
Broken: C-N in O=C1CC(S)CN1C1CC1 433, O-H in O 496
Formed: C-O in OC1CC1 430, N-H in O=C1CC(S)CN1 454
ΔH = 929 - 884 = 45 kJ/mol

O=C1CC(S)CN1Cc1ccccc1 + ClCl → O=C1CC(S)CN1Cc1ccc(Cl)cc1 + Cl
Broken: C-H in O=C1CC(S)CN1Cc1ccccc1 473, Cl-Cl in ClCl 242
Formed: C-Cl in O=C1CC(S)CN1Cc1ccc(Cl)cc1 406, H-Cl in Cl 431
ΔH = 715 - 837 = -122 kJ/mol